Geometry, computed (isolated molecules, Å, at the energy minimum):

26
C9H16O
C -0.0947 -1.1823 -0.1760
H 0.8066 0.6605 1.7860
H -2.2871 -2.1013 1.2472
H 1.9404 0.4844 0.4731
O -0.9470 1.0018 -0.6495
H -0.3837 -3.4401 -1.7170
C -1.1755 -3.2842 -0.9839
H -3.4472 -2.0360 -0.0776
H 3.2042 2.5192 1.2409
C -2.5208 -1.6057 0.3019
H -2.6951 -0.5495 0.4976
C 1.0779 2.4440 0.6093
H -2.0883 -3.7370 -1.3704
H 0.1625 -1.5896 0.8074
H 2.3254 4.1032 1.4064
H 0.7453 -1.4403 -0.8307
C 0.9903 0.9535 0.7466
H 0.1687 2.9762 0.8473
C -1.3844 -1.8036 -0.6937
H 2.4312 2.3324 -1.1390
H -0.8996 -3.8190 -0.0727
H 1.5505 3.9167 -0.9841
C 2.3708 3.1344 0.9341
C -0.1112 0.3296 -0.0872
H -1.6474 -1.2917 -1.6212
C 1.9081 3.0245 -0.4949

Structure: CC(C)CC(=O)CC1CC1